Calculated bonds broken and formed (isolated molecules, 298.15 K, bond dissociation enthalpies in kJ/mol, ±2 kJ/mol)

Nc1nc(C2CC2)co1 + ClCl (chlorine) → Nc1nc(C2(Cl)CC2)co1 + Cl (hydrogen chloride): ΔH -121 kJ/mol
  broken: C-H in Nc1nc(C2CC2)co1 419, Cl-Cl in ClCl (chlorine) 242
  formed: C-Cl in Nc1nc(C2(Cl)CC2)co1 351, H-Cl in Cl (hydrogen chloride) 431

Nc1nc(Cl)co1 + CCl (chloromethane) → CNc1nc(Cl)co1 + Cl (hydrogen chloride): ΔH -6 kJ/mol
  broken: N-H in Nc1nc(Cl)co1 370, C-Cl in CCl (chloromethane) 350
  formed: N-C in CNc1nc(Cl)co1 295, H-Cl in Cl (hydrogen chloride) 431